Geometry (calculated, gas phase, Å, at the energy minimum)

C(=N/c1cc2c(c3ncncc13)CCC2)/[C@H]1C[C@@H]2SCC[C@H]12, C18H19N3S:

Rotational constants (GHz): 0.378, 0.213, 0.181

41
C(=N/c1cc2c(c3ncncc13)CCC2)/[C@H]1C[C@@H]2SCC[C@H]12
C 1.504 -2.514 -0.609
N 1.800 -1.561 -1.401
C 1.045 -0.371 -1.347
C -0.225 -0.295 -1.873
C -0.925 0.926 -1.818
C -0.378 2.058 -1.259
C 0.932 2.015 -0.741
N 1.488 3.128 -0.184
C 2.705 2.999 0.285
N 3.489 1.889 0.277
C 2.954 0.815 -0.260
C 1.648 0.795 -0.796
C -1.324 3.222 -1.332
C -2.671 2.533 -1.621
C -2.309 1.219 -2.338
C 0.448 -2.524 0.457
C 0.481 -3.704 1.451
C 0.296 -2.710 2.617
S -1.403 -2.467 3.202
C -1.747 -1.090 2.067
C -0.404 -0.420 1.809
C 0.616 -1.532 1.653
H 2.105 -3.418 -0.705
H -0.674 -1.174 -2.317
H 3.151 3.877 0.734
H 3.561 -0.082 -0.291
H -1.033 3.890 -2.147
H -1.330 3.816 -0.421
H -3.349 3.155 -2.201
H -3.160 2.297 -0.676
H -2.270 1.357 -3.422
H -3.017 0.414 -2.140
H -0.536 -2.404 0.002
H 1.467 -4.171 1.482
H -0.281 -4.472 1.341
H 0.939 -2.849 3.481
H -2.192 -1.463 1.144
H -2.461 -0.425 2.547
H -0.450 0.228 0.934
H -0.132 0.189 2.673
H 1.642 -1.176 1.744

C(=N/c1cc2c(c3ncncc13)CCC2)/[C@H]1C[C@@H]2SCC[C@@H]12, C18H19N3S:

Rotational constants (GHz): 0.516, 0.153, 0.133

41
C(=N/c1cc2c(c3ncncc13)CCC2)/[C@H]1C[C@@H]2SCC[C@@H]12
C 0.750 1.472 1.722
N 1.120 0.281 1.984
C 0.527 -0.798 1.292
C -0.410 -1.592 1.912
C -0.970 -2.679 1.212
C -0.597 -2.991 -0.075
C 0.380 -2.212 -0.724
N 0.759 -2.507 -2.000
C 1.666 -1.729 -2.536
N 2.293 -0.667 -1.966
C 1.932 -0.384 -0.733
C 0.948 -1.113 -0.033
C -1.323 -4.204 -0.583
C -2.493 -4.325 0.411
C -1.992 -3.668 1.711
C -0.292 1.897 0.739
C -1.044 3.212 1.163
C 0.055 3.978 0.396
S 0.097 5.355 -0.762
C 1.291 4.391 -1.828
C 1.513 2.968 -1.239
C 0.233 2.754 -0.467
H 1.254 2.257 2.284
H -0.713 -1.366 2.926
H 1.964 -1.952 -3.552
H 2.433 0.448 -0.253
H -0.668 -5.078 -0.539
H -1.644 -4.099 -1.617
H -3.341 -3.755 0.031
H -2.821 -5.352 0.558
H -2.788 -3.201 2.289
H -1.504 -4.399 2.361
H -0.916 1.052 0.460
H -2.015 3.267 0.674
H -1.144 3.414 2.227
H 0.912 4.075 1.063
H 2.221 4.948 -1.892
H 0.852 4.331 -2.820
H 2.377 2.968 -0.572
H 1.694 2.255 -2.041
H -0.594 2.746 -1.183

C(=N/c1cc2ccccc2cn1)/[C@H]1NCC[C@H]2CCO[C@H]21, C17H19N3O:

Rotational constants (GHz): 0.747, 0.150, 0.145

40
C(=N/c1cc2ccccc2cn1)/[C@H]1NCC[C@H]2CCO[C@H]21
C 0.875 1.860 -0.795
N 1.555 1.099 -1.556
C 1.515 -0.296 -1.398
C 2.704 -0.987 -1.363
C 2.688 -2.390 -1.235
C 3.862 -3.183 -1.165
C 3.767 -4.545 -1.051
C 2.504 -5.184 -1.005
C 1.355 -4.442 -1.075
C 1.428 -3.033 -1.189
C 0.277 -2.217 -1.267
N 0.299 -0.906 -1.358
C 0.020 1.497 0.390
N 0.356 2.406 1.482
C -0.470 2.132 2.655
C -1.960 2.275 2.373
C -2.408 1.390 1.208
C -3.698 1.906 0.573
C -3.190 2.999 -0.382
O -1.784 2.786 -0.543
C -1.461 1.514 0.019
H 0.935 2.927 -1.004
H 3.637 -0.446 -1.434
H 4.828 -2.698 -1.203
H 4.665 -5.144 -0.997
H 2.454 -6.260 -0.916
H 0.384 -4.918 -1.042
H -0.702 -2.684 -1.248
H 0.260 0.483 0.715
H 0.170 3.355 1.171
H -0.165 2.804 3.456
H -0.243 1.114 2.985
H -2.548 2.037 3.262
H -2.164 3.321 2.128
H -2.490 0.351 1.530
H -4.403 2.295 1.307
H -4.190 1.111 0.014
H -3.328 4.002 0.022
H -3.680 2.948 -1.355
H -1.649 0.719 -0.708